Vibrations of CCc1cc(C=O)c(F)o1, C7H7FO2 (computed, isolated molecules, harmonic)

Frequencies (harmonic, cm-1): 55, 105, 143, 148, 204, 242, 272, 310, 386, 437, 555, 629, 648, 668, 702, 792, 842, 847, 946, 989, 1012, 1078, 1099, 1154, 1174, 1247, 1307, 1340, 1369, 1417, 1424, 1472, 1485, 1507, 1515, 1659, 1682, 1743, 2963, 3048, 3050, 3101, 3129, 3133, 3273
Zero-point energy: 80.5 kcal/mol
Entropy at 298.15 K (vibrations below 60 cm^-1 counted as 60): 401.2 J/(mol K)
Rotational constants (GHz): 2.323, 0.867, 0.661